Calculated positions (Å) and forces (meV/Å, ±9), distorted molecules. Atoms in the order of the SMILES, hydrogens last

CC(=O)/C=C\C=N\[SiH3]

Energy above the relaxed shape: 663 meV

Positions:
C1 -1.744 -2.684 -1.333
C2 -1.098 -1.392 -0.792
O3 -1.361 -0.272 -1.322
C4 -0.056 -1.516 0.292
C5 0.641 -0.570 0.829
C6 0.578 0.886 0.558
N7 1.358 1.634 1.148
Si8 1.437 3.388 0.785
H9 -0.978 -3.392 -1.649
H10 -2.454 -2.461 -2.077
H11 -2.226 -3.230 -0.456
H12 0.128 -2.604 0.607
H13 1.349 -0.739 1.533
H14 -0.121 1.250 -0.258
H15 1.042 4.086 2.045
H16 2.780 3.726 0.362
H17 0.437 3.807 -0.295

Forces:
C1 727 -256 2910
C2 -250 2375 -1711
O3 416 -3077 1420
C4 -1960 -4275 -1313
C5 -540 3238 -627
C6 -2518 -1275 -2895
N7 2157 2910 1344
Si8 -1369 -654 237
H9 71 226 -310
H10 -675 204 -851
H11 318 771 -1026
H12 -222 1730 -397
H13 2058 -937 2125
H14 552 -590 938
H15 258 -114 -296
H16 421 54 -49
H17 555 -329 500

CC#CCC(=O)C(=O)CO

Energy above the relaxed shape: 557 meV

Positions:
C1 -1.925 3.716 1.025
C2 -1.560 2.400 0.380
C3 -1.173 1.386 -0.143
C4 -0.695 0.160 -0.760
C5 0.418 -0.509 0.015
O6 0.902 -0.103 1.042
C7 0.946 -1.813 -0.589
O8 0.491 -2.251 -1.622
C9 2.049 -2.519 0.151
O10 2.433 -3.686 -0.514
H11 -2.833 4.078 0.446
H12 -1.213 4.352 1.086
H13 -2.384 3.426 2.023
H14 -1.498 -0.571 -0.877
H15 -0.326 0.338 -1.773
H16 2.889 -1.827 0.255
H17 1.696 -2.736 1.163
H18 1.876 -3.754 -1.299

Forces:
C1 -7095 -6184 -541
C2 325 1434 504
C3 -17 -65 -27
C4 -51 -39 2
C5 0 -6 17
O6 -4 4 -4
C7 15 13 9
O8 -12 -7 -15
C9 -25 8 -8
O10 23 -13 22
H11 1305 63 594
H12 4662 4103 371
H13 879 685 -905
H14 3 -4 -7
H15 -5 3 -1
H16 11 7 3
H17 1 -2 4
H18 -14 1 -20

C#CCC[C@@H](N=O)SC

Energy above the relaxed shape: 2023 meV

Positions:
C1 -1.948 1.965 2.163
C2 -1.154 1.082 1.953
C3 -0.173 0.040 1.654
C4 0.694 0.389 0.443
C5 -0.127 0.571 -0.816
N6 0.645 1.039 -2.008
O7 2.178 0.695 -1.932
S8 -0.983 -0.896 -1.434
C9 0.393 -2.044 -1.615
H10 -2.652 2.734 2.363
H11 -0.698 -0.899 1.473
H12 0.467 -0.108 2.523
H13 1.234 1.317 0.632
H14 1.442 -0.386 0.295
H15 -0.924 1.302 -0.678
H16 -0.010 -2.904 -2.143
H17 1.194 -1.608 -2.209
H18 0.777 -2.368 -0.650

Forces:
C1 8 -15 -14
C2 -24 30 5
C3 -22 -14 8
C4 -45 -14 143
C5 1422 157 -481
N6 5520 -1499 546
O7 -6955 1214 121
S8 163 -5 -188
C9 -12 -64 52
H10 3 -5 2
H11 1 -3 9
H12 0 -2 -11
H13 -14 -5 -36
H14 -10 20 -54
H15 7 113 -87
H16 -25 -15 -12
H17 4 83 3
H18 -21 26 -8

C[Si](C)(C)C/C(O)=C\c1ccc(N)cc1

Energy above the relaxed shape: 2574 meV

Positions:
C1 -0.304 1.244 -1.827
Si2 1.324 1.657 -1.085
C3 1.573 3.491 -1.047
C4 2.699 0.790 -2.049
C5 1.402 0.930 0.643
C6 0.294 1.326 1.550
O7 0.499 2.607 1.952
C8 -0.744 0.674 1.873
C9 -1.124 -0.753 1.337
C10 -2.357 -0.998 0.551
C11 -2.529 -2.224 0.138
C12 -1.750 -3.384 0.471
N13 -1.973 -4.709 0.051
C14 -0.615 -3.127 1.239
C15 -0.223 -1.763 1.644
H16 -0.446 1.614 -2.852
H17 -0.513 0.086 -1.788
H18 -1.108 1.639 -1.236
H19 1.449 3.967 -2.099
H20 2.594 3.723 -0.673
H21 0.869 3.961 -0.458
H22 3.701 1.014 -1.754
H23 2.628 -0.288 -2.036
H24 2.697 1.289 -3.118
H25 2.345 1.275 1.126
H26 1.505 -0.196 0.506
H27 -0.269 2.862 2.526
H28 -1.619 1.114 2.241
H29 -2.989 -0.195 0.431
H30 -3.489 -2.459 -0.346
H31 -1.527 -5.310 0.529
H32 -2.946 -4.801 -0.070
H33 0.117 -3.838 1.383
H34 0.573 -1.649 2.224

Forces:
C1 -795 -2355 -476
Si2 757 -421 -75
C3 1807 108 -2779
C4 -422 1766 -1931
C5 1038 -1244 490
C6 3664 1776 -1442
O7 -1104 1164 1138
C8 -4536 -5119 -1081
C9 728 1921 374
C10 5155 1661 3381
C11 -2792 -5025 -1495
C12 2118 1304 963
N13 -3760 7181 -4478
C14 -196 3381 -443
C15 -5871 -2860 -3423
H16 148 -258 243
H17 573 2066 -307
H18 -421 434 389
H19 400 -870 1553
H20 -644 15 -245
H21 -1428 962 1488
H22 666 314 758
H23 -320 -216 -495
H24 -299 -1493 1630
H25 -404 -236 -402
H26 -333 1404 283
H27 1132 -265 -787
H28 -836 1121 1128
H29 -1446 1363 -609
H30 417 143 -201
H31 3509 -5486 4256
H32 -929 -1097 -152
H33 1146 -1864 539
H34 3280 724 2205

NC(=O)c1ccc(-c2ccco2)s1

Energy above the relaxed shape: 6205 meV

Positions:
N1 1.811 3.413 2.214
C2 1.001 3.017 1.173
O3 0.749 3.978 0.336
C4 0.778 1.726 0.862
C5 0.653 0.599 1.627
C6 0.324 -0.480 1.055
C7 -0.150 -0.296 -0.055
C8 -0.780 -1.405 -1.005
C9 -1.401 -1.221 -2.156
C10 -1.766 -2.474 -2.674
C11 -1.329 -3.254 -1.658
O12 -0.905 -2.605 -0.665
S13 0.001 1.398 -0.560
H14 2.142 4.221 2.282
H15 2.153 2.626 2.760
H16 1.304 0.647 2.707
H17 0.256 -1.492 1.784
H18 -1.294 -0.363 -2.894
H19 -2.107 -3.104 -3.482
H20 -1.471 -4.538 -1.484

Forces:
N1 -4206 -11170 -146
C2 2814 9363 -1548
O3 -351 -2991 1834
C4 -2185 -3615 462
C5 7308 7286 8637
C6 501 -10658 8854
C7 -5305 -1016 -12391
C8 1245 7877 2089
C9 -86 3610 -5797
C10 626 -2568 1064
C11 -3109 -8183 -1852
O12 2730 -2928 5538
S13 -1050 -1537 -2380
H14 3192 8334 483
H15 199 972 121
H16 -2290 -349 -2718
H17 221 2517 -2638
H18 -418 -672 1732
H19 -386 1428 -794
H20 547 4300 -551

O[C@@H]1C[C@@H]1/C=C\C(F)(F)F

Energy above the relaxed shape: 207 meV

Positions:
O1 2.452 0.301 1.175
C2 1.816 0.838 0.024
C3 0.792 1.885 0.215
C4 0.361 0.495 -0.239
C5 -0.347 -0.351 0.723
C6 -1.363 -1.177 0.456
C7 -1.950 -1.353 -0.906
F8 -2.435 -0.210 -1.414
F9 -2.960 -2.229 -0.875
F10 -1.059 -1.814 -1.800
H11 2.722 -0.528 1.033
H12 2.460 0.899 -0.844
H13 0.721 2.689 -0.500
H14 0.565 2.142 1.238
H15 0.082 0.398 -1.278
H16 -0.002 -0.295 1.747
H17 -1.827 -1.765 1.231

Forces:
O1 -1999 5543 526
C2 483 -771 330
C3 83 -105 274
C4 9 56 -94
C5 -43 -32 -8
C6 43 36 1
C7 15 -1 10
F8 4 -6 -12
F9 -13 -7 -4
F10 0 8 -2
H11 1430 -4760 -1110
H12 -33 24 17
H13 60 3 6
H14 -40 8 8
H15 -3 4 28
H16 12 4 17
H17 -7 -4 14